Isomers, calculated (isolated molecules, 298.15 K):

C9H19N (±0.2 kcal/mol)

isomer	relative enthalpy (kcal/mol)
CC(C)[C@H]1CCC[C@@H](C)N1	0.0
CC(C)[C@H]1CCC[C@H](C)N1	2.9

C13H14N2O2S4 (±0.3 kcal/mol)

isomer	relative enthalpy (kcal/mol)
CS[C@]12NSC[C@H]1O[C@H](OCc1ccc3ncsc3c1)S2	0.0
CS[C@]12NSC[C@H]1O[C@@H](OCc1ccc3ncsc3c1)S2	2.3
CS[C@]12NSC[C@@H]1O[C@H](OCc1ccc3ncsc3c1)S2	10.0
CS[C@]12NSC[C@@H]1O[C@@H](OCc1ccc3ncsc3c1)S2	11.0

C5H3N3OS (±0.5 kcal/mol)

isomer	relative enthalpy (kcal/mol)
N#Cc1csc(C(N)=O)n1	0.0
N#Cc1nc(C(N)=O)cs1	2.1